**Computed conformers of C#CC/N=C\c1ccc(Cl)cc1 (gas phase, atoms numbered as in the SMILES, hydrogens last, from a machine-learned potential, ±0.4 kJ/mol)**

{"conformer": "1", "shape": "C2-C3-N4-C5 -100°; N4-C5-C6-C7 41°", "relative_energy_kj_per_mol": 0.00}
{"conformer": "2", "shape": "C2-C3-N4-C5 146°; N4-C5-C6-C7 -141°", "relative_energy_kj_per_mol": 6.18}
{"conformer": "3", "shape": "C2-C3-N4-C5 53°; N4-C5-C6-C7 -153°", "relative_energy_kj_per_mol": 9.04}